Relaxed molecules, computed positions (Å). Atoms in the order of the SMILES, hydrogens last

O=C(CC(=O)c1ccco1)OC(F)(F)F

20
O=C(CC(=O)c1ccco1)OC(F)(F)F
O -1.658 -1.734 -2.042
C -0.676 -1.524 -1.405
C -0.079 -0.187 -1.087
C -0.446 0.219 0.332
O -1.161 -0.463 1.034
C 0.099 1.489 0.806
C -0.040 2.146 1.991
C 0.719 3.344 1.869
C 1.261 3.322 0.622
O 0.896 2.202 -0.043
O 0.103 -2.514 -0.833
C -0.331 -3.810 -0.932
F 0.546 -4.551 -0.279
F -1.521 -3.980 -0.387
F -0.374 -4.220 -2.190
H -0.472 0.549 -1.786
H 1.005 -0.213 -1.187
H -0.618 1.803 2.829
H 0.847 4.117 2.604
H 1.897 4.001 0.086

CC/C=N\C(=O)CCC(C)=O

24
CC/C=N\C(=O)CCC(C)=O
C -2.003 2.560 0.341
C -1.676 1.557 -0.768
C -0.506 2.037 -1.569
N 0.698 1.635 -1.485
C 1.054 0.654 -0.554
O 1.191 0.894 0.625
C 1.370 -0.694 -1.162
C 1.606 -1.729 -0.085
C 0.362 -1.983 0.741
C 0.572 -2.617 2.087
O -0.741 -1.689 0.330
H -2.899 2.257 0.875
H -1.176 2.618 1.047
H -2.173 3.557 -0.068
H -1.468 0.577 -0.340
H -2.532 1.458 -1.437
H -0.694 2.842 -2.279
H 0.540 -0.978 -1.809
H 2.247 -0.574 -1.800
H 1.900 -2.685 -0.527
H 2.414 -1.425 0.580
H -0.376 -2.939 2.505
H 1.262 -3.457 2.013
H 1.029 -1.875 2.744